Relaxed molecules: calculated positions (Å); atoms in no particular order

atom x y z
H1 -0.07 -1.74 -2.44
H2 0.41 3.78 0.92
C3 -2.37 1.92 0.38
C4 0.17 -0.89 0.76
C5 -1.81 0.65 0.48
C6 -0.20 2.90 0.79
H7 1.64 -3.04 -1.50
C8 -0.44 0.48 0.72
C9 1.40 -2.69 -0.49
C10 0.68 -1.35 -0.61
H11 3.07 -1.87 -0.06
O12 1.70 -0.46 -1.09
H13 -0.56 -1.62 1.10
H14 1.40 1.51 1.11
O15 2.56 -2.60 0.30
C16 -1.56 3.03 0.53
H17 1.02 -0.91 1.45
H18 -2.44 -0.22 0.37
C19 0.35 1.62 0.89
H20 0.74 -3.41 -0.02
N21 -0.42 -1.52 -1.52
Cl22 -2.25 4.61 0.40
H23 -0.96 -0.66 -1.59
H24 1.35 0.43 -1.07
H25 -3.43 2.04 0.19

Bonds of each atom but hydrogen, with their lengths:
C3: C5 1.39, C16 1.38, H25 1.08
C4: C8 1.50, C10 1.53, H13 1.09, H17 1.09
C5: C3 1.39, C8 1.40, H18 1.08
C6: H2 1.08, C16 1.39, C19 1.40
C8: C4 1.50, C5 1.40, C19 1.40
C9: H7 1.10, C10 1.53, O15 1.41, H20 1.08
C10: C4 1.53, C9 1.53, O12 1.44, N21 1.44
O12: C10 1.44, H24 0.96
O15: C9 1.41, H11 0.96
C16: C3 1.38, C6 1.39, Cl22 1.73
C19: C6 1.40, C8 1.40, H14 1.08
N21: H1 1.01, C10 1.44, H23 1.02
Cl22: C16 1.73

Aromatic bonds: C3:C5, C3:C16, C5:C8, C6:C16, C6:C19, C8:C19

SMILES: N[C@](O)(CO)Cc1ccc(Cl)cc1

Atoms in the order of the SMILES: N21, C10, O12, C9, O15, C4, C8, C5, C3, C16, Cl22, C6, C19

atom x y z
C1 1.87 0.65 1.07
H2 -2.08 0.15 -1.03
H3 -1.85 -1.19 1.67
O4 -0.12 1.90 -0.48
C5 -1.09 -0.28 -0.90
H6 0.16 1.79 -1.41
H7 -2.01 1.26 1.13
C8 -0.29 0.62 0.05
H9 -0.50 1.56 1.94
H10 0.44 -2.56 -1.96
H11 2.83 0.16 0.93
H12 -1.70 -0.23 3.14
C13 -1.04 0.81 1.37
O14 0.22 0.85 -2.94
H15 1.95 1.69 0.77
O16 0.95 -0.05 0.24
H17 -1.19 -1.29 -0.51
S18 -0.44 -0.44 -2.59
H19 1.59 0.58 2.12
H20 -0.26 -0.93 2.39
C21 0.88 -1.62 -2.31
H22 1.57 -1.22 -1.58
H23 1.35 -1.77 -3.28
C24 -1.22 -0.46 2.18

Bonds of each atom but hydrogen, with their lengths:
C1: H11 1.09, H15 1.09, O16 1.42, H19 1.09
O4: H6 0.98, C8 1.40
C5: H2 1.09, C8 1.53, H17 1.09, S18 1.82
C8: O4 1.40, C5 1.53, C13 1.53, O16 1.42
C13: H7 1.10, C8 1.53, H9 1.09, C24 1.52
O14: S18 1.49
O16: C1 1.42, C8 1.42
S18: C5 1.82, O14 1.49, C21 1.79
C21: H10 1.10, S18 1.79, H22 1.08, H23 1.09
C24: H3 1.09, H12 1.10, C13 1.52, H20 1.09

Double bond: O14=S18

SMILES: CC[C@](O)(C[S@](C)=O)OC

Atoms in the order of the SMILES: C24, C13, C8, O4, C5, S18, C21, O14, O16, C1